**Geometry, calculated (isolated molecules, Å, at the energy minimum)**

CO[C@@H]1c2ncoc2N[C@@]1(N)C(=O)OC(F)(F)F, C8H8F3N3O4

26
CO[C@@H]1c2ncoc2N[C@@]1(N)C(=O)OC(F)(F)F C8H8F3N3O4
O -1.1715 -0.8885 1.5416
N 2.0353 0.7316 1.2390
C 0.5898 -0.2260 -0.6223
H 2.6600 0.6539 0.4483
H 0.3643 -1.2968 -0.5656
H 1.6358 -1.6919 -2.5256
H 2.3563 0.1382 1.9916
C 1.8107 -0.6143 -2.5804
C -2.0917 1.7207 -1.9892
C 0.1407 -0.6238 1.8448
C -0.8273 1.5769 -0.2955
O -1.8406 2.3236 -0.7726
N -1.3565 0.6966 -2.2677
F -3.0887 -1.8179 1.8707
F -1.3362 -2.9729 2.3204
N -0.1942 1.5898 0.9329
H -2.8640 2.1717 -2.5842
H 1.0376 -0.1579 -3.1999
H 0.3764 2.4046 1.1208
O 0.7366 -1.1290 2.7444
C 0.7092 0.3845 0.8517
C -0.5241 0.6005 -1.1569
C -1.8608 -1.7590 2.3480
O 1.8228 -0.0462 -1.2799
F -1.9080 -1.3412 3.5992
H 2.7879 -0.4272 -3.0134

Rotational constants (GHz): 0.614, 0.325, 0.275

CO[C@@H]1c2ncoc2N[C@]1(N)C(=O)OC(F)(F)F, C8H8F3N3O4

26
CO[C@@H]1c2ncoc2N[C@]1(N)C(=O)OC(F)(F)F C8H8F3N3O4
H -0.8242 -0.0433 1.5609
N -1.6775 -1.5452 -0.1475
C 2.8334 -2.0927 1.6378
O -1.9642 0.9567 -1.1986
C -2.3520 1.9937 -2.0089
O 0.3654 1.2673 0.5047
F -3.4178 2.5289 -1.4446
O 2.5247 -2.4481 0.3394
H -1.4873 -2.0976 0.6799
H 1.0682 2.9862 1.2950
H -1.8740 -2.1983 -0.8958
C -0.5091 -0.7720 -0.4795
C 1.1464 -0.9378 1.1615
C 1.4538 -1.6730 0.0867
F -2.6795 1.5759 -3.2203
H 3.6921 -2.5776 2.0639
C -0.0085 -0.0516 0.8331
F -1.4165 2.9193 -2.1141
H 1.6842 1.5164 2.0892
N 0.6054 -1.6246 -1.0086
H 0.0155 2.0582 2.3878
C -0.8425 0.2626 -1.5477
N 2.0561 -1.2141 2.1780
O -0.2192 0.4384 -2.5495
H 1.0172 -1.2183 -1.8425
C 0.8098 1.9903 1.6396

Rotational constants (GHz): 0.971, 0.257, 0.233